**Heats of reaction (calculated, gas phase, 298.15 K, ±3 kJ/mol)**

reaction: reaction enthalpy (kJ/mol), Gibbs energy of reaction (kJ/mol)
- O=C1CCC(c2ccccc2)CC1[N+](=O)[O-] + methylamine (CN) → CN=C1CCC(c2ccccc2)CC1[N+](=O)[O-] + water (O): -13.5, -8.5
- O=C1CCC(c2ccccc2)CC1[N+](=O)[O-] + nitric acid (O[N+](=O)[O-]) → O=C1CCC(c2ccccc2[N+](=O)[O-])CC1[N+](=O)[O-] + water (O): -113.4, -106.0
- cyclohexanone (O=C1CCCCC1) + hydrogen cyanide (C#N) → N#CC1(O)CCCCC1: -54.2, -6.0
- cyclohexanone (O=C1CCCCC1) + methanol (CO) → COC1(O)CCCCC1: -44.2, 12.8
- O=C1CCCCC1C1CC1 + hydrogen ([H][H]) → CC(C)C1CCCCC1=O: -153.6, -118.5
- O=C1CCCCC1C1CC1 + chlorine (ClCl) → O=C1CCCC(Cl)C1C1CC1 + hydrogen chloride (Cl): -125.6, -122.5
- O=C1CCCCC1Cc1ccccc1 + methane (C) → CC1CCCCC1=O + toluene (Cc1ccccc1): 13.4, 0.8
- O=C1CCCCC1Cc1ccccc1 + hydroxylamine (NO) → ON=C1CCCCC1Cc1ccccc1 + water (O): -43.4, -36.1